Isomers (calculated, isolated molecules, 298.15 K, from a machine-learned potential, ±0.012 eV)

C16H28N4OS:

| isomer | ΔH relative to the lowest isomer listed (eV) |
| --- | --- |
| C[C@H]1CCN[C@H](C(=O)N/C=N/[C@H]2CCN[C@@H]3SCC[C@@H]23)CC1 | 0.000 |
| C[C@H]1CCN[C@H](C(=O)N/C=N/[C@H]2CCN[C@H]3SCC[C@H]32)CC1 | 0.041 |
| C[C@H]1CCN[C@H](C(=O)N/C=N/[C@H]2CCN[C@@H]3SCC[C@H]23)CC1 | 0.100 |

C14H18ClN2O3PS:

| isomer | ΔH relative to the lowest isomer listed (eV) |
| --- | --- |
| COC(=O)C[C@H](C)c1nc2ccc(O)c([P@](CS)CCl)c2[nH]1 | 0.000 |
| COC(=O)C[C@H](C)c1nc2ccc(O)c([P@@](CS)CCl)c2[nH]1 | 0.110 |

C4H8BNO4:

| isomer | ΔH relative to the lowest isomer listed (eV) |
| --- | --- |
| CC(=O)OC/N=C/B(O)O | 0.000 |
| CC(=O)OC/N=C\B(O)O | 0.117 |

C18H25NO3S:

| isomer | ΔH relative to the lowest isomer listed (eV) |
| --- | --- |
| O=C(OC1CCCC1)[C@H]1CCSc2conc2[C@H]2CCCC[C@H]12 | 0.000 |
| O=C(OC1CCCC1)[C@H]1CCSc2conc2[C@@H]2CCCC[C@@H]21 | 0.022 |
| O=C(OC1CCCC1)[C@H]1CCSc2conc2[C@@H]2CCCC[C@H]21 | 0.111 |
| O=C(OC1CCCC1)[C@H]1CCSc2conc2[C@H]2CCCC[C@@H]12 | 0.131 |

C15H20FN3O2S:

| isomer | ΔH relative to the lowest isomer listed (eV) |
| --- | --- |
| COc1cc(F)c(/N=N/C2CCCCC2)c(/C=N/O)c1SC | 0.000 |
| COc1cc(F)c(/N=N/C2CCCCC2)c(/C=N\O)c1SC | 0.032 |

C9H10O4:

| isomer | ΔH relative to the lowest isomer listed (eV) |
| --- | --- |
| C#CCC(=O)/C=C/[C@H](O)CC(=O)O | 0.000 |
| C#CCC(=O)/C=C\[C@H](O)CC(=O)O | 0.029 |

C12H14O2:

| isomer | ΔH relative to the lowest isomer listed (eV) |
| --- | --- |
| COC/C=C/c1cccc(C(C)=O)c1 | 0.000 |
| COC/C=C\c1cccc(C(C)=O)c1 | 0.053 |

C6H8FNO2S:

| isomer | ΔH relative to the lowest isomer listed (eV) |
| --- | --- |
| CS[C@H]1C(=O)NC(=O)[C@@H]1CF | 0.000 |
| CS[C@H]1C(=O)NC(=O)[C@H]1CF | 0.094 |